Effects of one substituent, calculated (isolated molecules, 298.15 K, from a machine-learned potential, ±0.5 kcal/mol):

**Bond dissociation enthalpy**

| substituent | molecule | product | bond dissociation enthalpy (kcal/mol) |
| --- | --- | --- | --- |
| formyl | Nc1cccc(CC=O)c1 | Nc1cccc([CH]C=O)c1 + [H] | 83.0 |
| methoxymethyl | COCCc1cccc(N)c1 | COC[CH]c1cccc(N)c1 + [H] | 89.8 |
| fluoromethyl | Nc1cccc(CCF)c1 | Nc1cccc([CH]CF)c1 + [H] | 89.8 |
| allyl | C=CCCc1cccc(N)c1 | C=CC[CH]c1cccc(N)c1 + [H] | 88.0 |
| H | Cc1cccc(N)c1 | [CH2]c1cccc(N)c1 + [H] | 89.6 |
| hydroxymethyl | Nc1cccc(CCO)c1 | Nc1cccc([CH]CO)c1 + [H] | 90.5 |
| nitro | Nc1cccc(C[N+](=O)[O-])c1 | Nc1cccc([CH][N+](=O)[O-])c1 + [H] | 87.5 |
| carboxymethyl | Nc1cccc(CCC(=O)O)c1 | Nc1cccc([CH]CC(=O)O)c1 + [H] | 88.6 |

| substituent | molecule | product | bond dissociation enthalpy (kcal/mol) |
| --- | --- | --- | --- |
| trifluoromethyl | O=C(O)c1ccc(C(F)(F)F)nn1 | O=C(O)c1c[c]c(C(F)(F)F)nn1 + [H] | 114.1 |
| carboxy | O=C(O)c1ccc(C(=O)O)nn1 | O=C(O)c1[c]cc(C(=O)O)nn1 + [H] | 115.7 |
| chloro | O=C(O)c1ccc(Cl)nn1 | O=C(O)c1c[c]c(Cl)nn1 + [H] | 114.0 |
| tert-butyl | CC(C)(C)c1ccc(C(=O)O)nn1 | CC(C)(C)c1[c]cc(C(=O)O)nn1 + [H] | 111.2 |
| formyl | O=Cc1ccc(C(=O)O)nn1 | O=Cc1[c]cc(C(=O)O)nn1 + [H] | 114.9 |
| methylthio | CSc1ccc(C(=O)O)nn1 | CSc1[c]cc(C(=O)O)nn1 + [H] | 112.7 |
| phenyl | O=C(O)c1ccc(-c2ccccc2)nn1 | O=C(O)c1c[c]c(-c2ccccc2)nn1 + [H] | 111.1 |
| isopropyl | CC(C)c1ccc(C(=O)O)nn1 | CC(C)c1[c]cc(C(=O)O)nn1 + [H] | 111.7 |

**Deprotonation enthalpy**

| substituent | molecule | product | deprotonation enthalpy (kcal/mol) |
| --- | --- | --- | --- |
| carboxy | C=NCC(=O)O | C=N[CH-]C(=O)O | 349.0 |
| methoxycarbonyl | C=NCC(=O)OC | C=N[CH-]C(=O)OC | 356.1 |
| methylsulfinyl | C=NCS(C)=O | C=N[CH-]S(C)=O | 362.2 |
| cyano | C=NCC#N | C=N[CH-]C#N | 353.0 |
| formyl | C=NCC=O | C=N[CH-]C=O | 347.8 |
| carbamoyl | C=NCC(N)=O | C=N[CH-]C(N)=O | 357.8 |
| nitro | C=NC[N+](=O)[O-] | C=N[CH-][N+](=O)[O-] | 340.3 |
| methylsulfonyl | C=NCS(C)(=O)=O | C=N[CH-]S(C)(=O)=O | 354.8 |